Calculated isomers of C8H17NO2 (gas phase, 298.15 K, ±0.9 kJ/mol):

isomer: relative enthalpy (kJ/mol)
- NC[C@H](O)[C@H](O)CC1CCC1: 2
- NC[C@H](O)[C@@H](O)CC1CCC1: 0